# Isomers of C15H19N5S2 (computed, isolated molecules, 298.15 K, ±4 kJ/mol)

isomer,enthalpy above the lowest of these (kJ/mol)
CCc1c(CCc2cnns2)c[nH]c1[C@H](CC)c1ncsn1,5
S[C@]12CCCC[C@@H]1N[C@@H](CNc1nncc3ccncc13)S2,0